# Bond dissociation enthalpies, calculated (gas phase, 298.15 K, some bonds left out, machine-learned potential, ±2 kJ/mol)

## COc1c[nH]c(C(C)C)n1

bond,radicals formed,bond dissociation enthalpy (kJ/mol)
C-O,[CH3] + CC(C)c1nc([O])c[nH]1,242
C-C,C[CH]c1nc(OC)c[nH]1 + [CH3],310
N-H,COC1=C[N]C(C(C)C)=N1 + [H],345
C-H,COc1c[nH]c([C](C)C)n1 + [H],348
C-H,[CH2]Oc1c[nH]c(C(C)C)n1 + [H],408
C-H,[CH2]C(C)c1nc(OC)c[nH]1 + [H],429
C-O,C[O] + CC(C)c1n[c]c[nH]1,445
C-C,COc1c[nH][c]n1 + C[CH]C,452
C-H,COc1[c][nH]c(C(C)C)n1 + [H],488

## COc1c[nH]c(C2CC2)n1

bond,radicals formed,bond dissociation enthalpy (kJ/mol)
C-O,[CH3] + [O]c1c[nH]c(C2CC2)n1,235
N-H,COC1=C[N]C(C2CC2)=N1 + [H],333
C-H,COc1c[nH]c([C]2CC2)n1 + [H],405
C-H,[CH2]Oc1c[nH]c(C2CC2)n1 + [H],409
C-O,C[O] + [c]1c[nH]c(C2CC2)n1,442
C-H,COc1c[nH]c(C2[CH]C2)n1 + [H],452
C-H,COc1[c][nH]c(C2CC2)n1 + [H],479
C-C,COc1c[nH][c]n1 + [CH]1CC1,499

## COc1c[nH]c(CN)n1

bond,radicals formed,bond dissociation enthalpy (kJ/mol)
C-O,[CH3] + NCc1nc([O])c[nH]1,240
C-N,[CH2]c1nc(OC)c[nH]1 + [NH2],302
C-H,COc1c[nH]c([CH]N)n1 + [H],347
N-H,COC1=C[N]C(CN)=N1 + [H],353
C-H,[CH2]Oc1c[nH]c(CN)n1 + [H],407
N-H,COc1c[nH]c(C[NH])n1 + [H],418
C-C,COc1c[nH][c]n1 + [CH2]N,435
C-O,C[O] + NCc1n[c]c[nH]1,445
C-H,COc1[c][nH]c(CN)n1 + [H],491

## COc1c[nH]c(CO)n1

bond,radicals formed,bond dissociation enthalpy (kJ/mol)
C-O,[CH3] + [O]c1c[nH]c(CO)n1,242
C-O,[CH2]c1nc(OC)c[nH]1 + [OH],331
N-H,COC1=C[N]C(CO)=N1 + [H],344
C-H,COc1c[nH]c([CH]O)n1 + [H],347
C-H,[CH2]Oc1c[nH]c(CO)n1 + [H],408
O-H,COc1c[nH]c(C[O])n1 + [H],438
C-C,COc1c[nH][c]n1 + [CH2]O,445
C-O,C[O] + OCc1n[c]c[nH]1,445
C-H,COc1[c][nH]c(CO)n1 + [H],492

## COc1c[nH]c(Cc2ccccc2)n1

bond,radicals formed,bond dissociation enthalpy (kJ/mol)
C-O,[CH3] + [O]c1c[nH]c(Cc2ccccc2)n1,242
C-H,COc1c[nH]c([CH]c2ccccc2)n1 + [H],337
N-H,COC1=C[N]C(Cc2ccccc2)=N1 + [H],349
C-C,[CH2]c1nc(OC)c[nH]1 + [c]1ccccc1,371
C-H,[CH2]Oc1c[nH]c(Cc2ccccc2)n1 + [H],408
C-C,COc1c[nH][c]n1 + [CH2]c1ccccc1,412
C-O,C[O] + [c]1c[nH]c(Cc2ccccc2)n1,445
C-H,COc1c[nH]c(Cc2c[c]ccc2)n1 + [H],471
C-H,COc1c[nH]c(Cc2[c]cccc2)n1 + [H],472
C-H,COc1c[nH]c(Cc2cc[c]cc2)n1 + [H],473
C-H,COc1[c][nH]c(Cc2ccccc2)n1 + [H],491

## COc1c[nH]c(NC(C)=O)n1

bond,radicals formed,bond dissociation enthalpy (kJ/mol)
C-O,[CH3] + CC(=O)Nc1nc([O])c[nH]1,234
C-N,COc1c[nH]c([NH])n1 + C[C]=O,315
N-H,COC1=C[N]C(NC(C)=O)=N1 + [H],337
C-C,COc1c[nH]c(N[C]=O)n1 + [CH3],382
C-H,[CH2]C(=O)Nc1nc(OC)c[nH]1 + [H],407
C-H,[CH2]Oc1c[nH]c(NC(C)=O)n1 + [H],408
C-O,C[O] + CC(=O)Nc1n[c]c[nH]1,445
C-H,COc1[c][nH]c(NC(C)=O)n1 + [H],486
C-N,COc1c[nH][c]n1 + CC([NH])=O,505

## COc1c[nH]c(OC(C)=O)n1

bond,radicals formed,bond dissociation enthalpy (kJ/mol)
C-O,COc1c[nH]c([O])n1 + C[C]=O,236
C-O,[CH3] + CC(=O)Oc1nc([O])c[nH]1,240
N-H,COC1=C[N]C(OC(C)=O)=N1 + [H],346
C-C,COc1c[nH]c(O[C]=O)n1 + [CH3],404
C-H,[CH2]Oc1c[nH]c(OC(C)=O)n1 + [H],408
C-H,[CH2]C(=O)Oc1nc(OC)c[nH]1 + [H],409
C-O,COc1c[nH][c]n1 + CC([O])=O,445
C-O,C[O] + CC(=O)Oc1n[c]c[nH]1,447
C-H,COc1[c][nH]c(OC(C)=O)n1 + [H],489

## COc1c[nH]c(S(C)(=O)=O)n1

bond,radicals formed,bond dissociation enthalpy (kJ/mol)
C-O,[CH3] + CS(=O)(=O)c1nc([O])c[nH]1,261
C-S,COc1c[nH]c([S](=O)=O)n1 + [CH3],308
C-S,COc1c[nH][c]n1 + C[S](=O)=O,361
N-H,COC1=C[N]C(S(C)(=O)=O)=N1 + [H],375
C-H,[CH2]Oc1c[nH]c(S(C)(=O)=O)n1 + [H],412
C-H,[CH2]S(=O)(=O)c1nc(OC)c[nH]1 + [H],436
C-O,C[O] + CS(=O)(=O)c1n[c]c[nH]1,451
C-H,COc1[c][nH]c(S(C)(=O)=O)n1 + [H],512